A relaxed molecule: calculated positions (Å); atoms in the order of the SMILES, hydrogens last

C1: at (-2.066, 0.863, 3.879)
C2: at (-1.642, 0.246, 2.572)
O3: at (-2.444, -0.106, 1.723)
N4: at (-0.302, 0.086, 2.389)
C5: at (0.193, -0.415, 1.132)
C6: at (0.098, 0.628, -0.003)
C7: at (0.914, 1.790, 0.353)
N8: at (1.585, 2.673, 0.683)
C9: at (0.499, 0.014, -1.324)
C10: at (-0.425, -0.799, -1.982)
C11: at (-0.088, -1.436, -3.168)
C12: at (1.185, -1.256, -3.695)
Cl13: at (1.613, -2.044, -5.173)
C14: at (2.117, -0.449, -3.057)
C15: at (1.767, 0.183, -1.869)
H16: at (-1.228, 1.093, 4.533)
H17: at (-2.619, 1.776, 3.667)
H18: at (-2.739, 0.175, 4.382)
H19: at (0.336, 0.518, 3.031)
H20: at (-0.406, -1.275, 0.840)
H21: at (1.227, -0.730, 1.254)
H22: at (-0.944, 0.951, -0.053)
H23: at (-1.415, -0.930, -1.567)
H24: at (-0.801, -2.060, -3.685)
H25: at (3.098, -0.316, -3.487)
H26: at (2.488, 0.822, -1.376)

SMILES: CC(=O)NC[C@@H](C#N)c1ccc(Cl)cc1